**Geometry, calculated (isolated molecules, Å, at the energy minimum)**

CS[C@@]12CCNCC[C@@H]1CC2, C9H17NS:

Rotational constants (GHz): 1.429, 0.818, 0.634

28
C9H17NS
C 1.868 2.749 -0.425
S 0.239 2.080 -0.798
C 0.463 0.324 -0.394
C 0.765 0.099 1.080
C -0.430 0.288 2.008
N -1.215 -0.939 2.126
C -2.079 -1.228 0.988
C -1.301 -1.601 -0.269
C -0.761 -0.406 -1.035
C 0.134 -0.771 -2.243
C 1.381 -0.390 -1.420
H 1.895 3.753 -0.841
H 2.647 2.154 -0.899
H 2.048 2.808 0.646
H 1.137 -0.918 1.222
H 1.574 0.770 1.377
H -1.030 1.141 1.661
H -0.069 0.531 3.007
H -1.792 -0.874 2.954
H -2.742 -0.382 0.746
H -2.714 -2.066 1.276
H -0.499 -2.295 -0.004
H -1.974 -2.137 -0.944
H -1.593 0.263 -1.267
H 0.071 -1.804 -2.581
H -0.022 -0.106 -3.089
H 2.138 0.216 -1.912
H 1.860 -1.258 -0.968

CS[C@@]12COCC[C@@H]1[C@@H]2N[C@@H]1CCOC1, C11H19NO2S:

Rotational constants (GHz): 0.852, 0.393, 0.345

34
C11H19NO2S
C 3.918 0.265 1.260
S 2.357 -0.331 1.932
C 1.340 -0.127 0.488
C 1.026 1.301 0.067
O 1.519 1.604 -1.228
C 0.893 0.775 -2.188
C 1.388 -0.663 -2.062
C 1.491 -1.138 -0.628
C 0.305 -1.222 0.287
N -0.987 -0.886 -0.223
C -2.043 -0.872 0.785
C -3.359 -0.486 0.121
C -3.216 1.028 -0.007
O -2.373 1.441 1.071
C -1.874 0.292 1.747
H 3.832 1.302 0.941
H 4.660 0.193 2.052
H 4.225 -0.352 0.418
H -0.053 1.484 0.099
H 1.518 1.990 0.749
H -0.192 0.825 -2.061
H 1.154 1.177 -3.164
H 2.387 -0.716 -2.495
H 0.748 -1.325 -2.651
H 2.241 -1.898 -0.454
H 0.343 -2.018 1.029
H -1.240 -1.535 -0.958
H -2.107 -1.821 1.333
H -3.508 -0.976 -0.840
H -4.191 -0.745 0.775
H -2.738 1.301 -0.949
H -4.169 1.550 0.071
H -0.838 0.475 2.030
H -2.456 0.106 2.654

CS[C@@]12COCC[C@@H]1[C@@H]2N[C@H]1CCOC1, C11H19NO2S:

Rotational constants (GHz): 0.922, 0.365, 0.318

34
C11H19NO2S
C 0.615 -0.137 -4.039
S -0.815 0.754 -3.393
C -0.365 0.831 -1.675
C 0.722 1.835 -1.340
O 0.763 2.173 0.036
C -0.503 2.657 0.466
C -1.484 1.507 0.588
C -1.493 0.654 -0.668
C -0.449 -0.434 -0.877
N 0.588 -0.753 0.057
C 0.298 -1.895 0.914
C 1.397 -2.040 1.962
C 0.935 -1.086 3.068
O -0.474 -0.896 2.885
C -0.915 -1.738 1.826
H 0.762 -1.060 -3.482
H 0.400 -0.373 -5.079
H 1.517 0.469 -3.994
H 0.556 2.738 -1.936
H 1.704 1.427 -1.579
H -0.339 3.144 1.425
H -0.864 3.405 -0.251
H -1.211 0.908 1.460
H -2.485 1.900 0.766
H -2.464 0.450 -1.100
H -0.792 -1.304 -1.423
H 0.846 0.065 0.597
H 0.206 -2.781 0.283
H 1.426 -3.065 2.328
H 2.374 -1.783 1.559
H 1.119 -1.488 4.064
H 1.418 -0.109 2.996
H -1.228 -2.714 2.213
H -1.765 -1.260 1.343

CS[C@@]12COCC[C@@H]1[C@H]2N[C@H]1CCOC1, C11H19NO2S:

Rotational constants (GHz): 0.812, 0.375, 0.299

34
C11H19NO2S
C -0.421 -2.210 -2.654
S -1.586 -1.551 -1.440
C -0.965 0.106 -1.290
C -1.211 1.004 -2.484
O -0.996 2.367 -2.176
C -1.880 2.782 -1.147
C -1.461 2.210 0.198
C -1.090 0.742 0.087
C 0.264 0.344 -0.464
N 1.039 -0.754 0.023
C 1.911 -0.434 1.147
C 1.202 0.052 2.419
C 0.700 -1.256 3.032
O 1.512 -2.302 2.484
C 2.526 -1.717 1.672
H -0.575 -1.763 -3.633
H 0.597 -2.040 -2.312
H -0.610 -3.279 -2.721
H -2.241 0.858 -2.830
H -0.528 0.761 -3.298
H -2.897 2.457 -1.397
H -1.857 3.869 -1.137
H -2.278 2.339 0.908
H -0.608 2.775 0.579
H -1.481 0.080 0.851
H 0.871 1.177 -0.806
H 0.431 -1.532 0.256
H 2.665 0.276 0.807
H 0.403 0.761 2.217
H 1.928 0.530 3.076
H -0.337 -1.464 2.764
H 0.781 -1.265 4.119
H 3.420 -1.503 2.267
H 2.774 -2.421 0.881

CS[C@@]12COCC[C@@H]1CCN2, C8H15NOS:

Rotational constants (GHz): 1.419, 0.904, 0.711

26
C8H15NOS
C 0.625 0.134 -3.180
S 1.000 1.087 -1.697
C 0.277 -0.001 -0.413
C 1.110 -1.268 -0.294
O 0.720 -2.054 0.816
C 0.933 -1.335 2.021
C 0.023 -0.125 2.084
C 0.227 0.816 0.892
C -1.008 1.691 0.674
C -1.926 0.819 -0.217
N -1.111 -0.304 -0.720
H -0.389 -0.251 -3.094
H 1.331 -0.678 -3.330
H 0.687 0.821 -4.020
H 0.978 -1.889 -1.178
H 2.164 -0.988 -0.208
H 0.729 -2.029 2.833
H 1.985 -1.030 2.080
H -1.012 -0.476 2.098
H 0.186 0.424 3.014
H 1.139 1.400 1.030
H -1.482 1.960 1.617
H -0.742 2.608 0.154
H -2.306 1.401 -1.055
H -2.783 0.429 0.330
H -1.352 -1.161 -0.237

CS[C@@]12COCC[C@H]1CCN2, C8H15NOS:

Rotational constants (GHz): 1.263, 1.026, 0.763

26
C8H15NOS
C -2.745 -1.306 0.081
S -1.828 0.242 0.110
C -0.122 -0.415 -0.032
C 0.141 -0.948 -1.430
O 0.041 0.093 -2.380
C 0.926 1.180 -2.148
C 0.740 1.828 -0.776
C 0.875 0.715 0.242
C 0.733 0.922 1.745
C 0.379 -0.506 2.245
N 0.113 -1.356 1.053
H -2.747 -1.750 -0.912
H -3.768 -1.062 0.359
H -2.318 -1.996 0.803
H 1.149 -1.390 -1.451
H -0.578 -1.708 -1.729
H 0.732 1.885 -2.952
H 1.963 0.828 -2.238
H -0.238 2.304 -0.712
H 1.503 2.596 -0.637
H 1.855 0.246 0.074
H 1.649 1.303 2.194
H -0.074 1.616 1.969
H -0.513 -0.482 2.867
H 1.183 -0.954 2.826
H 0.949 -1.885 0.830